Calculated isomers of C7H11NO3 (gas phase, 298.15 K, from a machine-learned potential, ±0.9 kJ/mol)

{"isomer": "CC(=O)C[C@H]1N[C@@H]1CC(=O)O", "relative_enthalpy_kj_per_mol": 0.9}
{"isomer": "CC(=O)C[C@H]1N[C@H]1CC(=O)O", "relative_enthalpy_kj_per_mol": 0.0}